Tautomeric equilibria (calculated, gas phase, 298.15 K, ±1.7 to 4 kJ/mol)

tautomer A                           tautomer B                               ΔH (A to B) (kJ/mol)  ΔG (A to B) (kJ/mol)  B at equilibrium (%)
CCOc1csc(O)c1                        CCOC1=CSC(=O)C1                          -25                   -25                   >99
CCOc1n[nH]c(Br)c1C(=O)NC(F)(F)F      CCOc1[nH]nc(Br)c1C(=O)NC(F)(F)F          19                    20                    <1
CCOc1n[nH]c(Br)c1C(=O)NC(F)(F)F      CCOc1n[nH]c(Br)c1C(O)=NC(F)(F)F          43                    44                    <1
CCOc1n[nH]c(Br)c1C(=O)NC(F)(F)F      CCOC1=NN=C(Br)C1C(=O)NC(F)(F)F           88                    87                    <1
CCOc1n[nH]c(Br)c1C(=O)NC(F)(F)F      CCOC1=NN=C(Br)C1=C(O)NC(F)(F)F           88                    90                    <1
CCOc1nc(C(=NO)C(N)=O)c2c(n1)C(NN)N2  CCOC1=NC(=C(N=O)C(N)=O)C2=C(N1)C(NN)N2   108                   106                   <1
CCOc1nc(C(=NO)C(N)=O)c2c(n1)C(NN)N2  CCOc1nc2c(c(C(N=O)C(N)=O)n1)NC2NN        107                   100                   <1
CCOc1nc(C(=NO)C(N)=O)c2c(n1)C(NN)N2  CCOc1nc(C(=NO)C(=N)O)c2c(n1)C(NN)N2      55                    56                    <1
CCOc1nc(C(=O)C2CC3CCCCCC3N2)c[nH]1   CCOC1=NC(C(O)=C2CC3CCCCCC3N2)C=N1        92                    90                    <1
CCOc1nc(C(=O)C2CC3CCCCCC3N2)c[nH]1   CCOC1=NC(C(=O)C2CC3CCCCCC3N2)C=N1        72                    72                    <1
CCOc1nc(C(=O)C2CC3CCCCCC3N2)c[nH]1   CCOc1ncc(C(O)=C2CC3CCCCCC3N2)[nH]1       33                    30                    <1
CCOc1nc(C(=O)C2CC3CCCCCC3N2)c[nH]1   CCOC1=NC(=C(O)C2CC3CCCCCC3N2)C=N1        49                    50                    <1
CCOc1nc(C(=O)c2nncc(F)n2)nnc1C(C)C   C=C(C)c1nnc(C(=O)C2=NC(F)=CNN2)nc1OCC    116                   116                   <1
CCOc1nc(C(=O)c2nncc(F)n2)nnc1C(C)C   C=C(C)C1=C(OCC)NC(C(=O)c2nncc(F)n2)=NN1  111                   110                   <1
CCOc1nc(C(=O)c2nncc(F)n2)nnc1C(C)C   C=C(C)c1nnc(C(=O)C2N=C(F)C=NN2)nc1OCC    65                    67                    <1
CCOc1nc(C(=O)c2nncc(F)n2)nnc1C(C)C   C=C(C)C1=C(OCC)NC(C(=O)c2nncc(F)n2)N=N1  127                   128                   <1
CCOc1nc(C)sc1C                       C=C1NC(OCC)=C(C)S1                       104                   110                   <1
CCOc1nc(F)n[nH]1                     CCOc1nnc(F)[nH]1                         41                    40                    <1
CCOc1nc(F)n[nH]1                     CCOc1n[nH]c(F)n1                         14                    15                    <1